**Calculated electron affinities of radicals (gas phase, 298.15 K, ±0.02 eV)**

| radical | anion | electron affinity (eV) |
| --- | --- | --- |
| [NH]C(=O)c1ccc(CO)cn1 | [NH-]C(=O)c1ccc(CO)cn1 | 3.045 |
| [CH2]C(=O)Oc1ccnc(C=C)n1 | C=Cc1nccc(OC([CH2-])=O)n1 | 2.616 |
| CC(=O)[N]CS(=O)(=O)NCC(=O)O | CC(=O)[N-]CS(=O)(=O)NCC(=O)O | 4.163 |
| CC(=O)N[CH]S(=O)(=O)NCC(=O)O | CC(=O)N[CH-]S(=O)(=O)NCC(=O)O | 2.491 |
| CC(=O)NCS(=O)(=O)[N]CC(=O)O | CC(=O)NCS(=O)(=O)[N-]CC(=O)O | 3.995 |
| CC(=O)NCS(=O)(=O)N[CH]C(=O)O | CC(=O)NCS(=O)(=O)N[CH-]C(=O)O | 2.613 |
| CC(=O)NCS(=O)(=O)NCC([O])=O | CC(=O)NCS(=O)(=O)NCC(=O)[O-] | 4.576 |
| O=C[C](Br)CCC(=O)O | O=C[C-](Br)CCC(=O)O | 2.949 |
| O=CC(Br)C[CH]C(=O)O | O=CC(Br)C[CH-]C(=O)O | 2.460 |
| [O]C(=O)CCC(Br)C=O | O=CC(Br)CCC(=O)[O-] | 3.912 |
| C=Cc1cc(C=O)cc([N]C(C)=O)c1 | C=Cc1cc(C=O)cc([N-]C(C)=O)c1 | 3.095 |
| [CH2]C(=O)Nc1cc(C=C)cc(C=O)c1 | C=Cc1cc(C=O)cc(NC([CH2-])=O)c1 | 2.223 |
| COC(=O)c1cc(C([O])=O)c(C#N)o1 | COC(=O)c1cc(C(=O)[O-])c(C#N)o1 | 4.301 |
| [CH2]C(=O)CS(=O)(=O)NCF | [CH2-]C(=O)CS(=O)(=O)NCF | 2.929 |
| CC(=O)[CH]S(=O)(=O)NCF | CC(=O)[CH-]S(=O)(=O)NCF | 3.245 |
| CC(=O)CS(=O)(=O)[N]CF | CC(=O)CS(=O)(=O)[N-]CF | 3.926 |
| C=CC[CH]C(=O)N(C)Cc1cccs1 | C=CC[CH-]C(=O)N(C)Cc1cccs1 | 1.825 |